# Enthalpies of isomers (calculated, isolated molecules, 298.15 K, from a machine-learned potential, ±1.5 kJ/mol)

## C6H5Cl

| isomer | enthalpy above the lowest of these (kJ/mol) |
| --- | --- |
| C#CCCC#CCl | 109.0 |
| C#C/C=C/C(=C)Cl | 0.0 |

## C3H3FN2O2

| isomer | enthalpy above the lowest of these (kJ/mol) |
| --- | --- |
| O=[N+]([O-])/N=C/C=C/F | 233.3 |
| COc1nonc1F | 120.3 |
| COc1nnoc1F | 95.5 |
| N#CCN(F)C(=O)O | 0.0 |